Isomers, computed (gas phase, 298.15 K, from a machine-learned potential, ±0.2 kcal/mol):

C13H23NO2S:

{"isomer": "O=S(=O)([C@@H]1CCCN1)[C@]12CCCC[C@H]1CCC2", "delta_h_relative_to_the_lowest_isomer_listed_kcal_per_mol": 0.0}
{"isomer": "O=S(=O)([C@@H]1CCCN1)[C@@]12CCCC[C@@H]1CCC2", "delta_h_relative_to_the_lowest_isomer_listed_kcal_per_mol": 1.2}
{"isomer": "O=S(=O)([C@@H]1CCCN1)[C@@]12CCCC[C@H]1CCC2", "delta_h_relative_to_the_lowest_isomer_listed_kcal_per_mol": 3.1}
{"isomer": "O=S(=O)([C@@H]1CCCN1)[C@]12CCCC[C@@H]1CCC2", "delta_h_relative_to_the_lowest_isomer_listed_kcal_per_mol": 3.9}

C7H10N2O2S:

{"isomer": "C=C[C@@H](C#N)N/C=C\\S(C)(=O)=O", "delta_h_relative_to_the_lowest_isomer_listed_kcal_per_mol": 0.0}
{"isomer": "C=C[C@@H](C#N)N/C=C/S(C)(=O)=O", "delta_h_relative_to_the_lowest_isomer_listed_kcal_per_mol": 0.7}